Calculated geometry and vibrations (isolated molecules, Å, at the energy minimum)

CP(C)/C=N\Cc1ccncc1, C9H13N2P:

25
C9H13N2P
C -3.0960 0.9880 -0.0010
H 0.4729 -1.4668 0.9716
H 4.4836 0.8338 -0.1675
H -0.2521 -1.1349 2.5415
H -3.4676 1.9790 -0.2287
C -1.8580 0.8371 0.6170
C 1.1256 -0.1343 -1.6204
H 2.2898 1.6072 1.1951
H 4.1436 0.3418 -1.8235
N -3.8882 -0.0267 -0.3492
C -3.4386 -1.2549 -0.0713
H -1.2654 1.7014 0.8769
C 1.7236 0.6924 1.0046
H 0.2059 -0.6568 -1.3632
H -4.0869 -2.0735 -0.3566
H 3.3009 1.7417 -1.1335
P 2.4008 -0.4027 -0.3188
C -2.2202 -1.5114 0.5398
C -1.3990 -0.4434 0.8967
C 3.6982 0.7495 -0.9172
H 1.5025 -0.5510 -2.5542
N 0.7052 0.5040 1.7453
C -0.0677 -0.7091 1.5530
H 0.9016 0.9223 -1.7649
H -1.9144 -2.5324 0.7284

Vibrational wavenumbers, cm⁻¹: 19, 32, 46, 131, 167, 178, 197, 205, 230, 256, 279, 369, 383, 449, 485, 520, 619, 676, 684, 725, 735, 742, 805, 821, 834, 876, 892, 908, 942, 972, 980, 1005, 1006, 1016, 1043, 1091, 1107, 1216, 1243, 1258, 1269, 1319, 1332, 1338, 1361, 1382, 1445, 1466, 1469, 1478, 1481, 1500, 1531, 1609, 1648, 1654, 2982, 3031, 3034, 3054, 3061, 3120, 3122, 3131, 3134, 3168, 3171, 3186, 3214
Zero-point energy: 128.4 kcal/mol
Entropy at 298.15 K (vibrations below 60 cm^-1 counted as 60): 466.9 J/(mol K)
Rotational constants (GHz): 1.810, 0.417, 0.402

CP(C)C/N=C\C(=O)O, C5H10NO2P:

19
C5H10NO2P
H 0.6500 1.5588 -1.8355
C -0.6089 1.3377 1.8620
H 1.7560 -0.9015 -2.7215
H 1.0053 -2.4276 -2.2615
H 1.5089 0.8452 2.0343
C -1.0175 -1.4261 -0.2124
C 0.7364 1.0035 1.2886
H 1.7814 -1.4130 -1.0242
O -0.5044 1.4771 3.1987
H -0.7714 1.6301 -0.7645
H -1.3894 1.6886 3.5218
C 0.1252 1.0669 -1.0163
H -1.9381 -0.9645 0.1391
O -1.6503 1.4664 1.2714
C 1.1900 -1.4037 -1.9378
P -0.4298 -0.5659 -1.7201
N 1.0648 0.9093 0.0637
H -0.2786 -1.4194 0.5912
H -1.2295 -2.4619 -0.4767

Vibrational wavenumbers, cm⁻¹: 32, 64, 79, 165, 178, 204, 225, 252, 292, 309, 368, 439, 509, 601, 655, 701, 709, 729, 775, 798, 845, 897, 914, 935, 957, 974, 1016, 1159, 1246, 1271, 1316, 1330, 1331, 1428, 1462, 1470, 1473, 1481, 1485, 1675, 1802, 3026, 3038, 3058, 3111, 3124, 3125, 3133, 3138, 3144, 3770
Zero-point energy: 94.7 kcal/mol
Entropy at 298.15 K (vibrations below 60 cm^-1 counted as 60): 428.9 J/(mol K)
Rotational constants (GHz): 2.764, 0.789, 0.735